**Vibrations (calculated, gas phase, harmonic)**

C=CC[C@@H]1C[N@@]1OC(F)(F)F, C6H8F3NO:

Harmonic vibrations (cm^-1): 22, 53, 74, 97, 116, 211, 293, 319, 356, 399, 436, 469, 498, 596, 628, 659, 693, 781, 848, 880, 912, 931, 942, 964, 1024, 1034, 1078, 1111, 1125, 1162, 1182, 1224, 1244, 1271, 1291, 1300, 1313, 1328, 1430, 1461, 1479, 1496, 1697, 3036, 3085, 3143, 3148, 3164, 3181, 3238, 3250
Zero-point energy: 88.2 kcal/mol
Entropy at 298.15 K (vibrations below 60 cm^-1 counted as 60): 434.8 J/(mol K)
Rotational constants (GHz): 1.797, 0.668, 0.548

C=CC[C@@H]1C[N@]1OC(F)(F)F, C6H8F3NO:

Harmonic vibrations (cm^-1): 37, 53, 78, 99, 150, 213, 242, 325, 398, 416, 445, 465, 538, 592, 629, 651, 698, 790, 799, 880, 915, 930, 943, 967, 1023, 1024, 1076, 1102, 1133, 1166, 1188, 1230, 1257, 1276, 1289, 1298, 1314, 1331, 1429, 1460, 1481, 1498, 1695, 3052, 3103, 3142, 3144, 3163, 3168, 3237, 3244
Zero-point energy: 88.3 kcal/mol
Entropy at 298.15 K (vibrations below 60 cm^-1 counted as 60): 431.5 J/(mol K)
Rotational constants (GHz): 1.677, 0.749, 0.594

C=CC[C@@H]1CN1c1cccs1, C9H11NS:

Harmonic vibrations (cm^-1): 29, 45, 85, 95, 149, 204, 323, 338, 387, 418, 454, 507, 556, 604, 638, 687, 703, 753, 817, 834, 857, 882, 904, 921, 940, 960, 980, 1018, 1053, 1063, 1079, 1100, 1123, 1154, 1190, 1219, 1257, 1270, 1302, 1312, 1332, 1389, 1442, 1460, 1480, 1498, 1512, 1580, 1696, 3032, 3091, 3121, 3130, 3139, 3150, 3212, 3219, 3226, 3239, 3258
Zero-point energy: 112.1 kcal/mol
Entropy at 298.15 K (vibrations below 60 cm^-1 counted as 60): 431.8 J/(mol K)
Rotational constants (GHz): 1.939, 0.566, 0.483